# Bonds broken and formed (computed, isolated molecules, 298.15 K, bond dissociation enthalpies in kJ/mol, machine-learned potential, ±2 kJ/mol)

C=CCC1CC(=O)N1 + chloromethane, CCl -> propene, C=CC + O=C1CC(CCl)N1: ΔH -4.7 kJ/mol
  broken: C-C in C=CCC1CC(=O)N1 421.4, C-Cl in chloromethane, CCl 349.7
  formed: C-C in propene, C=CC 423.0, C-Cl in O=C1CC(CCl)N1 352.8

CC(C)(C)C1CNC1=O + chlorine, ClCl -> CC(C)(C)C1(Cl)CNC1=O + hydrogen chloride, Cl: ΔH -118.8 kJ/mol
  broken: C-H in CC(C)(C)C1CNC1=O 410.5, Cl-Cl in chlorine, ClCl 242.0
  formed: C-Cl in CC(C)(C)C1(Cl)CNC1=O 340.2, H-Cl in hydrogen chloride, Cl 431.1